A relaxed molecule: calculated positions (Å); atoms in no particular order

atom x y z
C1 3.127 0.980 2.297
S2 0.304 -0.036 -3.128
H3 3.903 1.734 2.289
C4 -0.763 -0.298 -4.441
H5 -0.473 -0.019 -5.439
C6 -0.765 0.629 0.107
H7 -2.734 -1.134 -4.704
H8 0.532 -1.022 -0.355
H9 -2.778 -1.569 -2.102
C10 0.842 0.333 2.005
H11 -1.240 -0.128 2.044
H12 0.514 -1.758 2.411
H13 -0.083 1.372 -0.324
O14 -2.112 1.036 -0.090
O15 -0.919 1.913 2.126
H16 -1.731 2.168 1.678
C17 1.818 1.323 1.982
H18 2.896 -2.190 2.929
C19 -1.929 -0.877 -4.033
C20 -0.504 -0.733 -0.532
C21 -0.578 0.638 1.622
H22 -1.147 -1.476 -0.055
C23 -0.806 -0.710 -1.997
C24 1.235 -0.953 2.358
N25 3.518 -0.255 2.626
H26 1.557 2.343 1.741
C27 2.571 -1.195 2.653
H28 -2.302 0.997 -1.033
C29 -1.954 -1.110 -2.629

SMILES: O[C@H](Cc1cccs1)[C@H](O)c1ccncc1